Calculated geometry of Cc1ccc(-c2cc(-c3cccs3)n[nH]2)cc1, C14H12N2S (gas phase, Å, at the energy minimum):

29
Cc1ccc(-c2cc(-c3cccs3)n[nH]2)cc1 C14H12N2S
C 2.803 5.287 1.753
H -3.571 -2.129 -0.682
C 1.748 3.159 1.085
H -0.561 1.727 -0.159
H -2.184 -0.278 0.157
H -2.265 -5.478 -1.574
H 2.148 -1.212 1.061
C -2.493 -2.220 -0.697
C 1.600 5.478 1.134
C 0.994 4.254 0.750
H 1.344 -2.530 -0.749
C 0.286 1.207 0.251
N 2.301 0.806 1.210
H -2.950 -4.383 -2.769
C 0.266 -2.442 -0.708
C -0.321 -1.268 -0.231
H 1.166 6.451 0.960
C 1.440 1.758 0.851
H 0.041 4.181 0.247
C -1.912 -3.397 -1.171
C -0.521 -3.491 -1.164
S 3.204 3.627 1.872
C -2.759 -4.517 -1.704
H -0.047 -4.393 -1.528
H 3.473 6.033 2.145
N 1.709 -0.339 0.833
H -3.722 -4.555 -1.199
C -1.714 -1.172 -0.229
C 0.495 -0.158 0.257

Rotational constants (GHz): 1.855, 0.156, 0.145